Bond strengths, calculated (isolated molecules, 298.15 K, ±2 kJ/mol)

**CN(C)N1CC([N+](=O)[O-])CC1=O**

bond  radicals formed                         bond dissociation enthalpy (kJ/mol)
C-N   [CH3] + C[N]N1CC([N+](=O)[O-])CC1=O     285
N-N   C[N]C + O=C1CC([N+](=O)[O-])C[N]1       293
C-H   [CH2]N(C)N1CC([N+](=O)[O-])CC1=O + [H]  402
C-H   CN(C)N1[CH]C([N+](=O)[O-])CC1=O + [H]   380
C-H   CN(C)N1C[C]([N+](=O)[O-])CC1=O + [H]    391
C-H   CN(C)N1CC([N+](=O)[O-])[CH]C1=O + [H]   404
C-N   CN(C)N1C[CH]CC1=O + O=[N+][O-]          244

**CN1CC(Br)CC1=O**

bond  radicals formed           bond dissociation enthalpy (kJ/mol)
C-N   [CH3] + O=C1CC(Br)C[N]1   395
C-Br  CN1C[CH]CC1=O + [Br]      284
C-H   [CH2]N1CC(Br)CC1=O + [H]  391
C-H   CN1[CH]C(Br)CC1=O + [H]   367
C-H   CN1C[C](Br)CC1=O + [H]    405
C-H   CN1CC(Br)[CH]C1=O + [H]   393